## Conformers (computed, isolated molecules, atoms numbered as in the SMILES, hydrogens last, ±0.004 eV)

### FC(F)(F)O[C@@H]1CC[C@@H]1c1ccncc1

conformer: shape, ΔE (eV)
- 1: F1-C2-O5-C6 68°; C2-O5-C6-C7 -158°; C8-C9-C10-C11 164°, 0.000
- 2: F1-C2-O5-C6 60°; C2-O5-C6-C7 -80°; C8-C9-C10-C11 167°, 0.026
- 3: F1-C2-O5-C6 55°; C2-O5-C6-C7 -101°; C8-C9-C10-C11 28°, 0.043
- 4: F1-C2-O5-C6 -64°; C2-O5-C6-C7 -97°; C8-C9-C10-C11 -38°, 0.046
- 5: F1-C2-O5-C6 45°; C2-O5-C6-C7 24°; C8-C9-C10-C11 26°, 0.213

### FC(F)(F)O[C@@H]1CC[C@H]1c1ccncc1

- 1: F1-C2-O5-C6 56°; C2-O5-C6-C7 -87°; C8-C9-C10-C11 149°, 0.000
- 2: F1-C2-O5-C6 179°; C2-O5-C6-C7 -82°; C8-C9-C10-C11 151°, 0.001
- 3: F1-C2-O5-C6 -59°; C2-O5-C6-C7 -172°; C8-C9-C10-C11 51°, 0.010
- 4: F1-C2-O5-C6 60°; C2-O5-C6-C7 -82°; C8-C9-C10-C11 47°, 0.015
- 5: F1-C2-O5-C6 53°; C2-O5-C6-C7 28°; C8-C9-C10-C11 -38°, 0.096

### FC(F)(F)c1ccc([C@@H]2CC[C@H]2Br)cc1

- 1: F1-C2-C5-C6 -151°; C7-C8-C9-C10 143°, 0.000
- 2: F1-C2-C5-C6 -151°; C7-C8-C9-C10 22°, 0.125

### FC(F)(F)c1ccc([C@@H]2CC[C@@H]2C(F)(F)F)cc1

- 1: F1-C2-C5-C6 -153°; C7-C8-C9-C10 2°; C11-C12-C13-F14 -52°, 0.000
- 2: F1-C2-C5-C6 -153°; C7-C8-C9-C10 -164°; C11-C12-C13-F14 -48°, 0.023

### FC(F)(F)c1ccc([C@@H]2CC[C@@H]2C2CC2)cc1

- 1: F1-C2-C5-C6 166°; C7-C8-C9-C10 -169°; C11-C12-C13-C14 94°, 0.000
- 2: F1-C2-C5-C6 40°; C7-C8-C9-C10 17°; C11-C12-C13-C14 95°, 0.001
- 3: F1-C2-C5-C6 30°; C7-C8-C9-C10 -18°; C11-C12-C13-C14 87°, 0.005
- 4: F1-C2-C5-C6 -152°; C7-C8-C9-C10 170°; C11-C12-C13-C14 52°, 0.029
- 5: F1-C2-C5-C6 89°; C7-C8-C9-C10 13°; C11-C12-C13-C14 -31°, 0.039

### FC(F)(F)c1ccc([C@@H]2CC[C@H]2C2CC2)cc1

- 1: F1-C2-C5-C6 31°; C7-C8-C9-C10 50°; C11-C12-C13-C14 -95°, 0.000
- 2: F1-C2-C5-C6 -88°; C7-C8-C9-C10 -131°; C11-C12-C13-C14 -95°, 0.000
- 3: F1-C2-C5-C6 -30°; C7-C8-C9-C10 51°; C11-C12-C13-C14 -36°, 0.024
- 4: F1-C2-C5-C6 -89°; C7-C8-C9-C10 -125°; C11-C12-C13-C14 141°, 0.027
- 5: F1-C2-C5-C6 89°; C7-C8-C9-C10 124°; C11-C12-C13-C14 65°, 0.036